Calculated enthalpies of homolysis (isolated molecules, 298.15 K, some bonds left out, from a machine-learned potential, ±0.02 eV)

CN(C)CC(=O)O:

bond: radicals formed, enthalpy of homolysis (eV)
- C-N: [CH3] + C[N]CC(=O)O, 3.412
- C-N: C[N]C + [CH2]C(=O)O, 3.266
- C-C: [CH2]N(C)C + O=[C]O, 3.645
- C-O: CN(C)C[C]=O + [OH], 4.691
- C-H: [CH2]N(C)CC(=O)O + [H], 4.072
- C-H: CN(C)[CH]C(=O)O + [H], 3.541

CC(=O)CC1CN1Cc1ccccc1:

- C-C: [CH3] + O=[C]CC1CN1Cc1ccccc1, 3.740
- C-C: C[C]=O + [CH2]C1CN1Cc1ccccc1, 3.606
- C-C: [CH2]C(C)=O + [CH]1CN1Cc1ccccc1, 4.007
- C-N: CC(=O)CC1C[N]1 + [CH2]c1ccccc1, 3.024
- C-C: [CH2]N1CC1CC(C)=O + [c]1ccccc1, 4.351
- C-H: [CH2]C(=O)CC1CN1Cc1ccccc1 + [H], 4.171
- C-H: CC(=O)[CH]C1CN1Cc1ccccc1 + [H], 3.981
- C-H: CC(=O)C[C]1CN1Cc1ccccc1 + [H], 4.564
- C-H: CC(=O)CC1[CH]N1Cc1ccccc1 + [H], 4.526
- C-H: CC(=O)CC1CN1[CH]c1ccccc1 + [H], 3.671
- C-H: CC(=O)CC1CN1Cc1[c]cccc1 + [H], 4.886
- C-H: CC(=O)CC1CN1Cc1c[c]ccc1 + [H], 4.880
- C-H: CC(=O)CC1CN1Cc1cc[c]cc1 + [H], 4.892

OCCc1ccc(C2CC2)[nH]1:

- C-O: [OH] + [CH2]Cc1ccc(C2CC2)[nH]1, 4.167
- C-C: [CH2]O + [CH2]c1ccc(C2CC2)[nH]1, 3.176
- C-C: [CH2]CO + [c]1ccc(C2CC2)[nH]1, 4.876
- C-C: OCCc1cc[c][nH]1 + [CH]1CC1, 5.182
- O-H: [O]CCc1ccc(C2CC2)[nH]1 + [H], 4.560
- C-H: O[CH]Cc1ccc(C2CC2)[nH]1 + [H], 4.160
- C-H: OC[CH]c1ccc(C2CC2)[nH]1 + [H], 3.737
- C-H: OCCc1[c]cc(C2CC2)[nH]1 + [H], 5.157
- C-H: OCCc1c[c]c(C2CC2)[nH]1 + [H], 5.166
- C-H: OCCc1ccc([C]2CC2)[nH]1 + [H], 4.139
- C-H: OCCc1ccc(C2[CH]C2)[nH]1 + [H], 4.705
- N-H: OCCC1=CC=C(C2CC2)[N]1 + [H], 3.633

NC=C=CCN:

- C-N: [NH2] + [CH]=C=CCN, 3.364
- C-C: [CH]=C=CN + [CH2]N, 2.956
- C-N: [CH2]C=C=CN + [NH2], 3.175
- N-H: [NH]C=C=CCN + [H], 3.808
- C-H: N[C]=C=CCN + [H], 3.931
- C-H: NC=C=[C]CN + [H], 3.674
- C-H: N[CH]C=C=CN + [H], 3.377
- N-H: [NH]CC=C=CN + [H], 4.364

CC(=O)Nc1nc(C(=O)O)cs1:

- C-C: [CH3] + O=[C]Nc1nc(C(=O)O)cs1, 3.982
- C-N: C[C]=O + [NH]c1nc(C(=O)O)cs1, 3.588
- C-N: CC([NH])=O + O=C(O)c1cs[c]n1, 4.957
- C-C: CC(=O)Nc1n[c]cs1 + O=[C]O, 4.691
- C-O: CC(=O)Nc1nc([C]=O)cs1 + [OH], 4.777
- C-H: [CH2]C(=O)Nc1nc(C(=O)O)cs1 + [H], 4.246
- N-H: CC(=O)[N]c1nc(C(=O)O)cs1 + [H], 4.184
- O-H: CC(=O)Nc1nc(C([O])=O)cs1 + [H], 4.786
- C-H: CC(=O)Nc1nc(C(=O)O)[c]s1 + [H], 5.230

CC(C)(C)c1cc([N+](=O)[O-])cc([N+](=O)[O-])c1:

- C-C: [CH3] + C[C](C)c1cc([N+](=O)[O-])cc([N+](=O)[O-])c1, 3.292
- C-C: C[C](C)C + O=[N+]([O-])c1c[c]cc([N+](=O)[O-])c1, 4.407
- C-H: [CH2]C(C)(C)c1cc([N+](=O)[O-])cc([N+](=O)[O-])c1 + [H], 4.448
- C-H: CC(C)(C)c1[c]c([N+](=O)[O-])cc([N+](=O)[O-])c1 + [H], 4.974
- C-H: CC(C)(C)c1cc([N+](=O)[O-])[c]c([N+](=O)[O-])c1 + [H], 5.156
- C-N: CC(C)(C)c1c[c]cc([N+](=O)[O-])c1 + O=[N+][O-], 3.117

NS(=O)(=O)Cn1ncnn1:

- N-S: [NH2] + O=[S](=O)Cn1ncnn1, 3.446
- C-S: N[S](=O)=O + [CH2]n1ncnn1, 2.778
- C-N: [CH2]S(N)(=O)=O + C1=N[N]N=N1, 4.278
- N-H: [NH]S(=O)(=O)Cn1ncnn1 + [H], 4.736
- C-H: NS(=O)(=O)[CH]n1ncnn1 + [H], 4.206
- C-H: NS(=O)(=O)Cn1n[c]nn1 + [H], 5.280

OB(O)c1ncn[nH]1:

- B-O: [OH] + O[B]c1ncn[nH]1, 6.615
- C-B: O[B]O + [c]1ncn[nH]1, 5.605
- O-H: [O]B(O)c1ncn[nH]1 + [H], 5.242
- C-H: OB(O)c1n[c]n[nH]1 + [H], 5.157
- N-H: OB(O)C1=NC=N[N]1 + [H], 4.919